**Isomers, calculated (gas phase, 298.15 K)**

C8H16N2O (±0.9 kJ/mol)

isomer	enthalpy above the lowest of these (kJ/mol)
CC(=O)N[C@H]1CCCC[C@H]1N	0.0
CC(=O)N[C@H]1CCCC[C@@H]1N	0.5

C5H6F3NO2 (±2 kJ/mol)

isomer	enthalpy above the lowest of these (kJ/mol)
NC(=O)[C@H](C=O)CC(F)(F)F	0.0
N#CC[C@H](CO)OC(F)(F)F	83.7
N#C[C@H](CCO)OC(F)(F)F	106.2
C/N=C(/C=O)COC(F)(F)F	152.2

C10H14N4O4S (±3 kJ/mol)

isomer	enthalpy above the lowest of these (kJ/mol)
O=C(O)c1ncncc1NS(=O)(=O)C[C@H]1CCCN1	0.0
O=C(O[C@H]1N[C@H](O)O[C@@H]2NCNC[C@@H]21)c1ccsn1	33.4
CC(=O)[C@H](C)[C@H]1COc2nnc(S(N)(=O)=O)nc2C1	154.2
CC(=O)[C@H]1C[C@H]2[C@H](S(C)(=O)=O)[C@@]2(Nc2ncno2)N1	224.0
COc1ccc(NN)c(S(C)(=O)=O)c1N(C#N)CO	262.0
O=S(=O)(NC1(/C=N\O)CCOCC1)c1cncnc1	267.0
CSc1ccc(N(N)C(N)=O)c(CO)c1C[N+](=O)[O-]	277.0
CCOC[C@H](Oc1nnno1)c1scc(C)c1NO	439.1

C21H22OS2 (±1.4 kJ/mol)

isomer	enthalpy above the lowest of these (kJ/mol)
OC[C@H]1CCCS[C@H]1CSc1cccc2ccc3ccccc3c12	0.0
OC[C@H]1CCCS[C@@H]1CSc1cccc2ccc3ccccc3c12	2.5

C5H4O2 (±1.4 kJ/mol)

isomer	enthalpy above the lowest of these (kJ/mol)
O=c1ccocc1	0.0
O=Cc1ccco1	7.7
O=Cc1ccoc1	9.9
CC#CC(=O)C=O	144.8
C#CC(=O)CC=O	152.3

C11H20N2O4S6 (±1.4 kJ/mol)

isomer	enthalpy above the lowest of these (kJ/mol)
CS[C@H]1CS[C@H](N(C=O)S(=O)(=O)[C@]2(C[C@@H](N)O)CC[C@@H](S)S2)S1	0.0
CS[C@H]1CS[C@H](N(C=O)S(=O)(=O)[C@]2(C[C@H](N)O)CC[C@@H](S)S2)S1	0.5
CS[C@H]1CS[C@H](N(C=O)S(=O)(=O)[C@]2(C[C@@H](N)O)CC[C@H](S)S2)S1	5.2
CS[C@H]1CS[C@H](N(C=O)S(=O)(=O)[C@]2(C[C@H](N)O)CC[C@H](S)S2)S1	11.4